Calculated enthalpies of homolysis (isolated molecules, 298.15 K, ±2 kJ/mol)

O=C=CCc1ccc(Cl)cc1

bond: radicals formed; enthalpy of homolysis (kJ/mol)
C-H: O=C=CCc1c[c]c(Cl)cc1 + [H] (hydrogen atom); 478
C-H: O=C=CCc1[c]cc(Cl)cc1 + [H] (hydrogen atom); 472
C-H: O=C=[C]Cc1ccc(Cl)cc1 + [H] (hydrogen atom); 424
C-Cl: O=C=CCc1cc[c]cc1 + [Cl] (chlorine atom); 406
C-C: [CH2]C=C=O + Clc1cc[c]cc1; 383
C-H: O=C=C[CH]c1ccc(Cl)cc1 + [H] (hydrogen atom); 332
C-C: [CH]=C=O + [CH2]c1ccc(Cl)cc1; 331

O=C=CCc1ccc(F)cc1

C-F: O=C=CCc1cc[c]cc1 + [F] (fluorine atom); 530
C-H: O=C=CCc1c[c]c(F)cc1 + [H] (hydrogen atom); 481
C-H: O=C=CCc1[c]cc(F)cc1 + [H] (hydrogen atom); 474
C-H: O=C=[C]Cc1ccc(F)cc1 + [H] (hydrogen atom); 426
C-C: [CH2]C=C=O + Fc1cc[c]cc1; 383
C-H: O=C=C[CH]c1ccc(F)cc1 + [H] (hydrogen atom); 335
C-C: [CH]=C=O + [CH2]c1ccc(F)cc1; 333

C#CC(=N)COc1ccccc1

C-H: [C]#CC(=N)COc1ccccc1 + [H] (hydrogen atom); 557
C-C: [C]#C + N=[C]COc1ccccc1; 517
C-H: C#CC(=N)COc1cc[c]cc1 + [H] (hydrogen atom); 476
C-H: C#CC(=N)COc1[c]cccc1 + [H] (hydrogen atom); 472
C-H: C#CC(=N)COc1c[c]ccc1 + [H] (hydrogen atom); 472
C-O: C#CC(=N)C[O] + [c]1ccccc1 (phenyl radical); 424
N-H: C#CC(=[N])COc1ccccc1 + [H] (hydrogen atom); 395
C-H: C#CC(=N)[CH]Oc1ccccc1 + [H] (hydrogen atom); 359
C-C: C#C[C]=N + [CH2]Oc1ccccc1; 347
C-O: C#CC([CH2])=N + [O]c1ccccc1 (phenoxy radical); 234

C#CC(=N)Cc1ccccc1

C-H: [C]#CC(=N)Cc1ccccc1 + [H] (hydrogen atom); 555
C-C: [C]#C + N=[C]Cc1ccccc1; 516
C-H: C#CC(=N)Cc1cc[c]cc1 + [H] (hydrogen atom); 472
C-H: C#CC(=N)Cc1[c]cccc1 + [H] (hydrogen atom); 472
C-H: C#CC(=N)Cc1c[c]ccc1 + [H] (hydrogen atom); 471
C-C: C#CC([CH2])=N + [c]1ccccc1 (phenyl radical); 391
N-H: C#CC(=[N])Cc1ccccc1 + [H] (hydrogen atom); 390
C-H: C#CC(=N)[CH]c1ccccc1 + [H] (hydrogen atom); 363
C-C: C#C[C]=N + [CH2]c1ccccc1 (benzyl radical); 312

C#CCC(=N)Br

C-H: [C]#CCC(=N)Br + [H] (hydrogen atom); 560
C-C: [C]#C + [CH2]C(=N)Br; 480
N-H: C#CCC(=[N])Br + [H] (hydrogen atom); 395
C-H: C#C[CH]C(=N)Br + [H] (hydrogen atom); 347
C-C: C#C[CH2] + N=[C]Br; 325
C-Br: C#CC[C]=N + [Br] (bromine atom); 301

C#CCC(=N)CC

C-H: [C]#CCC(=N)CC + [H] (hydrogen atom); 558
C-C: [C]#C + [CH2]C(=N)CC; 483
C-H: C#CCC(=N)C[CH2] + [H] (hydrogen atom); 425
N-H: C#CCC(=[N])CC + [H] (hydrogen atom); 379
C-C: C#CC[C]=N + [CH2]C (ethyl radical); 374
C-H: C#CCC(=N)[CH]C + [H] (hydrogen atom); 373
C-H: C#C[CH]C(=N)CC + [H] (hydrogen atom); 344
C-C: C#CCC([CH2])=N + [CH3] (methyl radical); 337
C-C: C#C[CH2] + CC[C]=N; 318

C#CCC(=N)CCC

C-H: [C]#CCC(=N)CCC + [H] (hydrogen atom); 558
C-C: [C]#C + [CH2]C(=N)CCC; 484
C-H: C#CCC(=N)CC[CH2] + [H] (hydrogen atom); 426
C-H: C#CCC(=N)C[CH]C + [H] (hydrogen atom); 413
N-H: C#CCC(=[N])CCC + [H] (hydrogen atom); 379
C-C: C#CC[C]=N + [CH2]CC; 377
C-H: C#CCC(=N)[CH]CC + [H] (hydrogen atom); 377
C-C: C#CCC(=N)C[CH2] + [CH3] (methyl radical); 376
C-H: C#C[CH]C(=N)CCC + [H] (hydrogen atom); 344
C-C: C#CCC([CH2])=N + [CH2]C (ethyl radical); 334
C-C: C#C[CH2] + CCC[C]=N; 319

C#CCC(=N)O

C-H: [C]#CCC(=N)O + [H] (hydrogen atom); 560
C-C: [C]#C + [CH2]C(=N)O; 495
C-O: C#CC[C]=N + [OH] (hydroxyl radical); 461
O-H: C#CCC(=N)[O] + [H] (hydrogen atom); 432
N-H: C#CCC(=[N])O + [H] (hydrogen atom); 426
C-H: C#C[CH]C(=N)O + [H] (hydrogen atom); 357
C-C: C#C[CH2] + N=[C]O; 352